# Geometry (calculated, gas phase, Å, at the energy minimum)

43
C15H24F2OS
C -0.980 -0.667 -1.999
H 1.179 -2.409 -2.334
H -1.072 1.445 -0.209
H -2.198 1.211 -2.048
C 1.646 3.075 2.260
H 1.863 3.202 4.416
H -2.764 -0.991 -0.806
H 1.947 -1.091 -0.289
C 0.667 2.559 1.212
H -1.325 -2.483 0.386
C 1.149 2.840 3.678
F 0.461 1.823 -2.182
C 1.064 0.661 -1.801
H 2.613 2.584 2.132
H -1.134 1.184 2.798
C 0.918 -1.412 -0.441
C 0.104 -0.204 -0.988
C -2.079 -1.577 -1.423
H 1.410 0.157 -2.705
C -0.388 -3.493 -1.269
C -1.722 0.455 -2.696
H 1.742 -3.303 -0.958
S 0.919 1.085 4.042
C -0.529 0.581 0.177
H 0.203 3.362 3.842
H 0.545 -1.660 0.553
H -0.658 -3.800 -2.282
C -1.578 -2.782 -0.632
H -0.295 3.072 1.336
C 0.419 1.052 1.299
H -2.663 -1.928 -2.277
H 1.381 0.544 1.218
H -2.402 -3.491 -0.536
H -0.342 -0.390 2.726
H -1.282 -0.082 0.612
H 1.802 4.146 2.114
F 2.166 1.028 -1.091
C 0.924 -2.672 -1.305
C -0.170 0.686 2.659
H 1.031 2.811 0.217
O -1.875 0.496 -3.892
H -0.211 -4.413 -0.711
H -0.483 -1.212 -2.803
SMILES: O=C[C@@H]1CCCCC[C@@]1(C[C@H]1CCCSC1)C(F)F

43
C15H24F2OS
F -1.471 -2.611 1.079
O -2.070 -1.864 -1.978
C -1.766 4.462 0.658
H -2.322 2.231 -0.879
H 2.738 -1.209 -1.414
C 0.956 -3.232 -0.629
H 0.896 -3.947 -1.452
H -2.054 5.286 1.309
H -2.662 1.128 0.441
H 2.466 0.388 0.317
H 2.632 -3.354 0.744
H 0.016 3.110 -1.261
H -2.253 2.942 2.091
H 0.709 -0.234 1.897
C -0.237 0.445 -0.638
H -0.965 0.369 -1.450
H -3.554 3.331 0.971
H 1.316 2.630 -0.171
H 0.731 0.618 -1.116
F -1.598 -0.595 1.897
C 0.970 -0.952 1.122
H 4.046 -1.591 -0.340
H 0.826 -1.459 -1.795
C 2.451 -3.019 -0.279
C -1.452 -1.289 0.731
H 0.955 -1.928 1.611
C -0.129 -0.935 0.047
C 0.252 2.862 -0.223
H 3.056 -3.663 -0.918
C 2.957 -1.587 -0.414
H -2.014 4.742 -0.367
H 3.026 -0.714 1.543
H -2.324 -1.098 0.117
C 0.187 -1.975 -1.066
C -0.581 1.665 0.234
H 0.433 -3.692 0.207
S 0.029 4.326 0.808
C 2.393 -0.647 0.656
H -0.322 1.470 1.276
C -2.476 3.175 1.048
H -0.740 -3.209 -2.632
C -2.072 2.001 0.163
C -0.980 -2.380 -1.941
SMILES: O=C[C@@H]1CCCCC[C@]1(C[C@@H]1CCCSC1)C(F)F